## Proton affinities, calculated (isolated molecules, 298.15 K, ±0.5 kcal/mol)

### C=CCC(=O)S

ion formed	atom	proton affinity (kcal/mol)
C=CCC(=[OH+])S	O	197.3
C=CCC(=O)[SH2+]	S	182.7

### COC(=O)c1cc(Br)no1

ion formed	atom	proton affinity (kcal/mol)
COC(=O)c1cc(Br)[nH+]o1	N	198.6
COC(=[OH+])c1cc(Br)no1	O	191.4
C[OH+]C(=O)c1cc(Br)no1	O	171.4

### CC(=O)CC=NCC(C)(C)C

ion formed	atom	proton affinity (kcal/mol)
CC(=O)CC=[NH+]CC(C)(C)C	N	232.9

### C=Cc1c[nH]c2cc(S(C)(=O)=O)ccc12

ion formed	atom	proton affinity (kcal/mol)
C=Cc1c[nH]c2cc(S(C)(=O)=[OH+])ccc12	O	204.2

### CC(=O)NC1CC(=O)N(O)C1

ion formed	atom	proton affinity (kcal/mol)
CC(=O)NC1CC(=[OH+])N(O)C1	O	217.1
CC(=[OH+])NC1CC(=O)N(O)C1	O	208.6